Proton affinities, computed (isolated molecules, 298.15 K, ±2 kJ/mol):

CC(=O)C1CCCCC1C(F)(F)F

ion formed,atom,proton affinity (kJ/mol)
CC(=[OH+])C1CCCCC1C(F)(F)F,O,830.5

CCc1nc([N+](=O)[O-])co1

ion formed,atom,proton affinity (kJ/mol)
CCc1[nH+]c([N+](=O)[O-])co1,N,850.7